Geometry of C#C[C@H]1CCN(C#N)C1, C7H8N2 (computed, isolated molecules, Å, at the energy minimum)

Rotational constants (GHz): 4.598, 0.933, 0.807

17
C7H8N2
N -0.7964 -3.1227 2.1748
H -0.0031 1.7752 0.6036
H 1.7095 1.4308 0.3251
H 1.5709 -0.6637 1.5570
C 0.7245 0.9837 0.4264
H 1.1350 -0.4774 -1.0942
H -1.7891 -0.1370 -0.3653
C -0.0583 0.9996 -1.9620
C -0.3803 1.6873 -2.8976
C -0.8455 -0.6755 -0.2840
C 0.6621 -0.0580 1.5313
C -0.6492 -2.0812 1.6777
H -0.6585 2.2915 -3.7251
H 0.4986 0.3709 2.5169
H -0.9350 -1.6280 -0.8016
N -0.4952 -0.8773 1.1321
C 0.3100 0.1817 -0.8148